## Enthalpies of homolysis, calculated (gas phase, 298.15 K, ±2 kJ/mol)

### C=CC(OC=COC(C)=O)c1ccc(N)cc1

bond	radicals formed	enthalpy of homolysis (kJ/mol)
C-H	C=CC(OC=COC(C)=O)c1c[c]c(N)cc1 + [H]	473
C-H	C=CC(OC=[C]OC(C)=O)c1ccc(N)cc1 + [H]	472
C-H	C=CC(OC=COC(C)=O)c1[c]cc(N)cc1 + [H]	470
C-H	[CH]=CC(OC=COC(C)=O)c1ccc(N)cc1 + [H]	468
C-H	C=[C]C(OC=COC(C)=O)c1ccc(N)cc1 + [H]	458
C-H	C=CC(O[C]=COC(C)=O)c1ccc(N)cc1 + [H]	456
C-N	C=CC(OC=COC(C)=O)c1cc[c]cc1 + [NH2]	437
C-O	C=CC([O])c1ccc(N)cc1 + [CH]=COC(C)=O	416
C-H	[CH2]C(=O)OC=COC(C=C)c1ccc(N)cc1 + [H]	410
C-O	[CH]=COC(C=C)c1ccc(N)cc1 + CC([O])=O	410
C-C	C=CC(OC=CO[C]=O)c1ccc(N)cc1 + [CH3]	399
N-H	C=CC(OC=COC(C)=O)c1ccc([NH])cc1 + [H]	379
C-C	C=C[CH]OC=COC(C)=O + Nc1cc[c]cc1	367
C-C	[CH]=C + CC(=O)OC=CO[CH]c1ccc(N)cc1	366
C-H	C=C[C](OC=COC(C)=O)c1ccc(N)cc1 + [H]	324
C-O	C=CC(OC=C[O])c1ccc(N)cc1 + C[C]=O	281
C-O	C=C[CH]c1ccc(N)cc1 + CC(=O)OC=C[O]	155

### N#CCCCCCF

bond	radicals formed	enthalpy of homolysis (kJ/mol)
C-C	[C]#N + [CH2]CCCCF	508
C-F	[CH2]CCCCC#N + [F]	474
C-H	N#CC[CH]CCCF + [H]	420
C-H	N#CCC[CH]CCF + [H]	417
C-H	N#CCCCC[CH]F + [H]	416
C-H	N#CCCC[CH]CF + [H]	416
C-H	N#C[CH]CCCCF + [H]	387
C-C	[CH2]CCCC#N + [CH2]F	384
C-C	[CH2]CC#N + [CH2]CCF	380
C-C	[CH2]CCC#N + [CH2]CF	379
C-C	[CH2]C#N + [CH2]CCCF	349

### CC(=O)OCC(O)C(O)C(C)=O

bond	radicals formed	enthalpy of homolysis (kJ/mol)
O-H	CC(=O)OCC([O])C(O)C(C)=O + [H]	458
O-H	CC(=O)OCC(O)C([O])C(C)=O + [H]	452
C-O	C[C]=O + CC(=O)C(O)C(O)C[O]	417
C-H	CC(=O)O[CH]C(O)C(O)C(C)=O + [H]	416
C-H	[CH2]C(=O)OCC(O)C(O)C(C)=O + [H]	414
C-O	CC(=O)OC[CH]C(O)C(C)=O + [OH]	410
C-H	[CH2]C(=O)C(O)C(O)COC(C)=O + [H]	402
C-C	[CH3] + CC(=O)C(O)C(O)CO[C]=O	398
C-H	CC(=O)OC[C](O)C(O)C(C)=O + [H]	384
C-O	CC(=O)[CH]C(O)COC(C)=O + [OH]	382
C-O	CC([O])=O + [CH2]C(O)C(O)C(C)=O	377
C-C	CC(=O)OCC(O)C(O)[C]=O + [CH3]	365
C-C	[CH2]OC(C)=O + CC(=O)C(O)[CH]O	362
C-H	CC(=O)OCC(O)[C](O)C(C)=O + [H]	341
C-C	CC(=O)OCC(O)[CH]O + C[C]=O	338
C-C	CC(=O)OC[CH]O + CC(=O)[CH]O	277

### O=[N+]([O-])C1CCC1C1CCC1

bond	radicals formed	enthalpy of homolysis (kJ/mol)
C-H	O=[N+]([O-])C1[CH]CC1C1CCC1 + [H]	426
C-H	O=[N+]([O-])C1C[CH]C1C1CCC1 + [H]	425
C-H	O=[N+]([O-])C1CCC1C1C[CH]C1 + [H]	418
C-H	O=[N+]([O-])C1CCC1C1[CH]CC1 + [H]	418
C-H	O=[N+]([O-])C1CCC1[C]1CCC1 + [H]	408
C-H	O=[N+]([O-])C1CC[C]1C1CCC1 + [H]	407
C-H	O=[N+]([O-])[C]1CCC1C1CCC1 + [H]	403
C-C	O=[N+]([O-])C1[CH]CC1 + [CH]1CCC1	390
C-N	O=[N+][O-] + [CH]1CCC1C1CCC1	273

### O=C(O)CC1CCC(c2ccccc2)C1

bond	radicals formed	enthalpy of homolysis (kJ/mol)
C-H	O=C(O)CC1CCC(c2cc[c]cc2)C1 + [H]	472
C-H	O=C(O)CC1CCC(c2c[c]ccc2)C1 + [H]	471
C-H	O=C(O)CC1CCC(c2[c]cccc2)C1 + [H]	468
O-H	[O]C(=O)CC1CCC(c2ccccc2)C1 + [H]	458
C-O	O=[C]CC1CCC(c2ccccc2)C1 + [OH]	458
C-C	O=C(O)CC1C[CH]CC1 + [c]1ccccc1	415
C-H	O=C(O)CC1[CH]CC(c2ccccc2)C1 + [H]	404
C-H	O=C(O)CC1[CH]C(c2ccccc2)CC1 + [H]	403
C-H	O=C(O)CC1C[CH]C(c2ccccc2)C1 + [H]	402
C-H	O=C(O)C[C]1CCC(c2ccccc2)C1 + [H]	398
C-H	O=C(O)[CH]C1CCC(c2ccccc2)C1 + [H]	392
C-C	O=[C]O + [CH2]C1CCC(c2ccccc2)C1	390
C-H	O=C(O)CC1CC[C](c2ccccc2)C1 + [H]	347
C-C	[CH2]C(=O)O + [CH]1CCC(c2ccccc2)C1	347

### O=CCC=CBr

bond	radicals formed	enthalpy of homolysis (kJ/mol)
C-H	O=CCC=[C]Br + [H]	458
C-H	O=CC[C]=CBr + [H]	452
C-C	[CH2]C=O + [CH]=CBr	391
C-H	O=[C]CC=CBr + [H]	376
C-Br	[CH]=CCC=O + [Br]	340
C-H	O=C[CH]C=CBr + [H]	335
C-C	[CH]=O + [CH2]C=CBr	284